**Computed conformers (gas phase, atoms numbered as in the SMILES, hydrogens last, ±0.1 kcal/mol)**

CCOc1cc(CCO)ccc1C(F)F

conformer: shape, energy above the lowest (kcal/mol)
1: C1-C2-O3-C4 180°; C2-O3-C4-C5 0°; C5-C6-C7-C8 -81°; C6-C7-C8-O9 -63°; C7-C8-O9-H26 57°, 0.00
2: C1-C2-O3-C4 79°; C2-O3-C4-C5 3°; C5-C6-C7-C8 90°; C6-C7-C8-O9 -62°; C7-C8-O9-H26 65°, 1.02
3: C1-C2-O3-C4 -179°; C2-O3-C4-C5 1°; C5-C6-C7-C8 87°; C6-C7-C8-O9 -180°; C7-C8-O9-H26 -178°, 1.07
4: C1-C2-O3-C4 180°; C2-O3-C4-C5 0°; C5-C6-C7-C8 -93°; C6-C7-C8-O9 -67°; C7-C8-O9-H26 173°, 1.63
5: C1-C2-O3-C4 78°; C2-O3-C4-C5 4°; C5-C6-C7-C8 85°; C6-C7-C8-O9 -178°; C7-C8-O9-H26 -66°, 2.30

c1csc(CS[C@@H]2c3c[nH]nc3C[C@@H]3CNCC[C@H]32)c1

1: S3-C4-C5-S6 62°; C4-C5-S6-C7 61°; C5-S6-C7-C8 47°; C13 on C14 equatorial; C7 on C19 equatorial, 0.00
2: S3-C4-C5-S6 52°; C4-C5-S6-C7 56°; C5-S6-C7-C8 -138°; C13 on C14 equatorial; C7 on C19 equatorial, 2.06
3: S3-C4-C5-S6 76°; C4-C5-S6-C7 65°; C5-S6-C7-C8 -111°; C13 on C14 equatorial; C7 on C19 equatorial, 2.41
4: S3-C4-C5-S6 122°; C4-C5-S6-C7 -82°; C5-S6-C7-C8 59°; C13 on C14 equatorial; C7 on C19 equatorial, 2.48
5: S3-C4-C5-S6 106°; C4-C5-S6-C7 -68°; C5-S6-C7-C8 75°; C13 on C14 equatorial; C7 on C19 equatorial, 2.60

c1csc(CS[C@@H]2c3c[nH]nc3C[C@H]3CNCC[C@@H]32)c1

1: S3-C4-C5-S6 52°; C4-C5-S6-C7 54°; C5-S6-C7-C8 -145°; C13 on C14 equatorial; C7 on C19 equatorial, 0.00
2: S3-C4-C5-S6 156°; C4-C5-S6-C7 -64°; C5-S6-C7-C8 -55°; C13 on C14 equatorial; C7 on C19 equatorial, 0.18
3: S3-C4-C5-S6 51°; C4-C5-S6-C7 53°; C5-S6-C7-C8 -146°; C13 on C14 equatorial; C7 on C19 equatorial, 0.32
4: S3-C4-C5-S6 71°; C4-C5-S6-C7 -151°; C5-S6-C7-C8 54°; C13 on C14 equatorial; C7 on C19 equatorial, 1.71
5: S3-C4-C5-S6 -152°; C4-C5-S6-C7 81°; C5-S6-C7-C8 -76°; C13 on C14 equatorial; C7 on C19 equatorial, 2.23

c1csc(CS[C@@H]2c3c[nH]nc3C[C@H]3CNCC[C@H]32)c1

1: S3-C4-C5-S6 -38°; C4-C5-S6-C7 -60°; C5-S6-C7-C8 -60°; C13 on C14 axial; C7 on C19 equatorial, 0.00
2: S3-C4-C5-S6 58°; C4-C5-S6-C7 75°; C5-S6-C7-C8 24°; C13 on C14 axial; C7 on C19 equatorial, 0.01
3: S3-C4-C5-S6 -68°; C4-C5-S6-C7 -61°; C5-S6-C7-C8 -152°; C13 on C14 axial; C7 on C19 equatorial, 0.05
4: S3-C4-C5-S6 112°; C4-C5-S6-C7 -66°; C5-S6-C7-C8 -156°; C13 on C14 axial; C7 on C19 equatorial, 0.55
5: S3-C4-C5-S6 -36°; C4-C5-S6-C7 -61°; C5-S6-C7-C8 -58°; C13 on C14 axial; C7 on C19 equatorial, 0.80